Bond lengths and angles (calculated, isolated molecules, atoms numbered as in the SMILES, hydrogens last):

**CS[C@@]1(NN)COCS[C@@H]1P(C)C**

bond	length (Å)
C1-S2	1.807
S2-C3	1.830
C3-N4	1.450
N4-N5	1.460
C3-C6	1.535
C6-O7	1.418
O7-C8	1.403
C8-S9	1.807
S9-C10	1.814
C10-P11	1.876
P11-C12	1.840
P11-C13	1.835
C10-C3	1.556

angle	value (degrees)
C1-S2-C3	100.7
S2-C3-N4	110.1
S2-C3-C6	108.3
S2-C3-C10	106.2
N4-C3-C6	106.5
N4-C3-C10	117.0
C6-C3-C10	108.6
C3-N4-N5	110.2
C3-C6-O7	113.1
C6-O7-C8	111.6
O7-C8-S9	112.4
C8-S9-C10	96.0
S9-C10-P11	112.7
S9-C10-C3	109.5

**CS[C@@]1(NO)C[C@@H](C(=O)[C@@H](CS)Nc2ccncn2)NCN1**

bond	length (Å)
C1-S2	1.807
S2-C3	1.830
C3-N4	1.456
N4-O5	1.427
C3-C6	1.538
C6-C7	1.543
C7-C8	1.511
C8=O9	1.212
C8-C10	1.534
C10-C11	1.523
C11-S12	1.815
C10-N13	1.442
N13-C14	1.356
C14:C15	1.408
C15:C16	1.372
C16:N17	1.348
N17:C18	1.322
C18:N19	1.338
C7-N20	1.450
N20-C21	1.451
C21-N22	1.463
N22-C3	1.452
N19:C14	1.337

angle	value (degrees)
C1-S2-C3	104.0
S2-C3-N4	116.0
S2-C3-C6	104.7
S2-C3-N22	109.8
N4-C3-C6	105.6
N4-C3-N22	108.0
C6-C3-N22	112.7
C3-N4-O5	110.7
C3-C6-C7	109.9
C6-C7-C8	107.4
C6-C7-N20	112.8
C8-C7-N20	110.0
C7-C8-O9	121.2
C7-C8-C10	117.6

**CS[C@@]1(NO)C[C@H](C(=O)[C@H](CS)Nc2ccncn2)NCN1**

bond	length (Å)
C1-S2	1.804
S2-C3	1.824
C3-N4	1.461
N4-O5	1.445
C3-C6	1.528
C6-C7	1.543
C7-C8	1.514
C8=O9	1.210
C8-C10	1.533
C10-C11	1.524
C11-S12	1.820
C10-N13	1.442
N13-C14	1.361
C14:C15	1.407
C15:C16	1.374
C16:N17	1.346
N17:C18	1.324
C18:N19	1.336
C7-N20	1.446
N20-C21	1.448
C21-N22	1.462
N22-C3	1.455
N19:C14	1.335

angle	value (degrees)
C1-S2-C3	102.0
S2-C3-N4	104.9
S2-C3-C6	114.2
S2-C3-N22	104.8
N4-C3-C6	109.4
N4-C3-N22	110.2
C6-C3-N22	113.0
C3-N4-O5	108.2
C3-C6-C7	111.2
C6-C7-C8	107.3
C6-C7-N20	113.4
C8-C7-N20	109.4
C7-C8-O9	121.4
C7-C8-C10	118.3

**CS[C@@]1(NS(=O)(=O)[C@@H]2CCSc3ccccc32)CC[C@@H](C(F)F)C1**

bond	length (Å)
C1-S2	1.807
S2-C3	1.825
C3-N4	1.471
N4-S5	1.629
S5=O6	1.432
S5=O7	1.428
S5-C8	1.807
C8-C9	1.528
C9-C10	1.519
C10-S11	1.806
S11-C12	1.755
C12:C13	1.401
C13:C14	1.384
C14:C15	1.393
C15:C16	1.386
C16:C17	1.400
C3-C18	1.535
C18-C19	1.533
C19-C20	1.548
C20-C21	1.505
C21-F22	1.365
C21-F23	1.359
C20-C24	1.539
C24-C3	1.530
C17-C8	1.503
C17:C12	1.400

angle	value (degrees)
C1-S2-C3	103.5
S2-C3-N4	116.0
S2-C3-C18	108.7
S2-C3-C24	113.8
N4-C3-C18	104.9
N4-C3-C24	110.4
C18-C3-C24	101.6
C3-N4-S5	128.0
N4-S5-O6	107.6
N4-S5-O7	105.7
N4-S5-C8	107.1
O6-S5-O7	120.8
O6-S5-C8	107.2
O7-S5-C8	107.7

**CS[C@@]1(NS(=O)(=O)[C@@H]2CCSc3ccccc32)CC[C@H](C(F)F)C1**

bond	length (Å)
C1-S2	1.802
S2-C3	1.820
C3-N4	1.479
N4-S5	1.651
S5=O6	1.431
S5=O7	1.433
S5-C8	1.806
C8-C9	1.523
C9-C10	1.517
C10-S11	1.805
S11-C12	1.759
C12:C13	1.401
C13:C14	1.384
C14:C15	1.393
C15:C16	1.385
C16:C17	1.399
C3-C18	1.528
C18-C19	1.530
C19-C20	1.550
C20-C21	1.503
C21-F22	1.361
C21-F23	1.361
C20-C24	1.537
C24-C3	1.536
C17-C8	1.506
C17:C12	1.400

angle	value (degrees)
C1-S2-C3	102.0
S2-C3-N4	105.8
S2-C3-C18	112.2
S2-C3-C24	105.6
N4-C3-C18	113.7
N4-C3-C24	116.3
C18-C3-C24	103.2
C3-N4-S5	122.0
N4-S5-O6	110.5
N4-S5-O7	107.9
N4-S5-C8	102.1
O6-S5-O7	119.3
O6-S5-C8	106.5
O7-S5-C8	109.1

**CS[C@@]1(O)C[C@@H]2C[C@@H](C(F)(F)F)CS[C@@H]2O1**

bond	length (Å)
C1-S2	1.803
S2-C3	1.823
C3-O4	1.394
C3-C5	1.537
C5-C6	1.530
C6-C7	1.531
C7-C8	1.529
C8-C9	1.514
C9-F10	1.336
C9-F11	1.340
C9-F12	1.343
C8-C13	1.525
C13-S14	1.805
S14-C15	1.783
C15-O16	1.434
O16-C3	1.414
C15-C6	1.526

angle	value (degrees)
C1-S2-C3	99.1
S2-C3-O4	111.3
S2-C3-C5	115.1
S2-C3-O16	104.6
O4-C3-C5	108.7
O4-C3-O16	110.0
C5-C3-O16	106.9
C3-C5-C6	103.1
C5-C6-C7	109.9
C5-C6-C15	99.5
C7-C6-C15	114.0
C6-C7-C8	116.6
C7-C8-C9	113.0
C7-C8-C13	111.6